Bond dissociation enthalpies of CC1(C(=O)O)OCCO1, calculated (gas phase, 298.15 K, some bonds left out, ±0.5 kcal/mol)

bond: radicals formed | bond dissociation enthalpy (kcal/mol)
C-O: CC1([C]=O)OCCO1 + hydroxyl radical ([OH]) | 106.8
C-H: [CH2]C1(C(=O)O)OCCO1 + hydrogen atom ([H]) | 104.8
C-H: CC1(C(=O)O)O[CH]CO1 + hydrogen atom ([H]) | 96.2
C-C: C[C]1OCCO1 + O=[C]O | 83.7
C-C: methyl radical ([CH3]) + O=C(O)[C]1OCCO1 | 80.6